Conformers, computed (isolated molecules, atoms numbered as in the SMILES, hydrogens last, ±0.1 kcal/mol):

**O[C@@H]1C[C@@H]2SCN[C@H]2O1**

| conformer | shape | relative energy (kcal/mol) |
| --- | --- | --- |
| 1 | H10-O1-C2-C3 -179° | 0.00 |
| 2 | H10-O1-C2-C3 55° | 1.84 |
| 3 | H10-O1-C2-C3 179° | 1.95 |
| 4 | H10-O1-C2-C3 56° | 4.88 |

**O[C@@H]1C[C@H]2SCN[C@@H]2O1**

| conformer | shape | relative energy (kcal/mol) |
| --- | --- | --- |
| 1 | H10-O1-C2-C3 173° | 0.00 |
| 2 | H10-O1-C2-C3 167° | 2.40 |

**O[C@@H]1C[C@H]2SCN[C@H]2O1**

| conformer | shape | relative energy (kcal/mol) |
| --- | --- | --- |
| 1 | H10-O1-C2-C3 174° | 0.00 |
| 2 | H10-O1-C2-C3 176° | 1.62 |
| 3 | H10-O1-C2-C3 173° | 2.23 |
| 4 | H10-O1-C2-C3 62° | 2.67 |
| 5 | H10-O1-C2-C3 173° | 4.61 |

**O[C@@H]1CC[C@@H](CS[C@@]23CCCN[C@@H]2CC3)[C@H]2CCCC[C@H]2C1**

| conformer | shape | relative energy (kcal/mol) |
| --- | --- | --- |
| 1 | H23-O1-C2-C3 55°; C4-C5-C6-S7 -71°; C5-C6-S7-C8 -163°; C6-S7-C8-C9 -68°; S7 on C8 axial; C15 on C8 axial; C14 on C13 axial; C5 on C16 equatorial; C22 on C21 axial | 0.00 |
| 2 | H23-O1-C2-C3 -173°; C4-C5-C6-S7 -72°; C5-C6-S7-C8 -179°; C6-S7-C8-C9 -174° | 2.40 |
| 3 | H23-O1-C2-C3 -60°; C4-C5-C6-S7 -171°; C5-C6-S7-C8 89°; C6-S7-C8-C9 -63° | 3.37 |
| 4 | H23-O1-C2-C3 -47°; C4-C5-C6-S7 -174°; C5-C6-S7-C8 175°; C6-S7-C8-C9 -177° | 3.40 |
| 5 | H23-O1-C2-C3 -177°; C4-C5-C6-S7 -162°; C5-C6-S7-C8 -171°; C6-S7-C8-C9 -66° | 3.63 |

**O[C@@H]1CC[C@@H](CS[C@@]23CCCN[C@H]2CC3)[C@H]2CCCC[C@H]2C1**

| conformer | shape | relative energy (kcal/mol) |
| --- | --- | --- |
| 1 | H23-O1-C2-C3 171°; C4-C5-C6-S7 -175°; C5-C6-S7-C8 64°; C6-S7-C8-C9 59°; S7 on C8 axial; C15 on C8 equatorial; C14 on C13 equatorial; C5 on C16 equatorial; C22 on C21 axial | 0.00 |
| 2 | H23-O1-C2-C3 174°; C4-C5-C6-S7 -68°; C5-C6-S7-C8 -103°; C6-S7-C8-C9 73°; S7 on C8 axial; C15 on C8 equatorial; C14 on C13 equatorial; C5 on C16 equatorial; C22 on C21 axial | 0.11 |
| 3 | H23-O1-C2-C3 175°; C4-C5-C6-S7 57°; C5-C6-S7-C8 -151°; C6-S7-C8-C9 81°; S7 on C8 axial; C15 on C8 equatorial; C14 on C13 equatorial; C5 on C16 equatorial; C22 on C21 axial | 1.41 |
| 4 | H23-O1-C2-C3 -51°; C4-C5-C6-S7 -173°; C5-C6-S7-C8 115°; C6-S7-C8-C9 81° | 2.26 |
| 5 | H23-O1-C2-C3 -49°; C4-C5-C6-S7 -170°; C5-C6-S7-C8 59°; C6-S7-C8-C9 55° | 2.38 |

**O[C@@H]1CC[C@@H](F)CC[C@@H](Cl)C1**

| conformer | shape | relative energy (kcal/mol) |
| --- | --- | --- |
| 1 | H12-O1-C2-C3 -62° | 0.00 |
| 2 | H12-O1-C2-C3 -174° | 0.98 |
| 3 | H12-O1-C2-C3 64° | 1.41 |
| 4 | H12-O1-C2-C3 -55° | 2.76 |
| 5 | H12-O1-C2-C3 -63° | 2.87 |